## Proton affinities, calculated (isolated molecules, 298.15 K, from a machine-learned potential, ±0.5 kcal/mol)

### CSc1cccc(C(=O)COC(C)=O)c1

| ion formed | atom | proton affinity (kcal/mol) |
| --- | --- | --- |
| CSc1cccc(C(=[OH+])COC(C)=O)c1 | O | 210.7 |
| C[SH+]c1cccc(C(=O)COC(C)=O)c1 | S | 199.1 |

### CS(=O)(=O)C1=CCCC1

| ion formed | atom | proton affinity (kcal/mol) |
| --- | --- | --- |
| CS(=O)(=[OH+])C1=CCCC1 | O | 199.1 |

### CC(=O)OC1CC1C=CC(F)(F)F

| ion formed | atom | proton affinity (kcal/mol) |
| --- | --- | --- |
| CC(=[OH+])OC1CC1C=CC(F)(F)F | O | 195.5 |
| CC(=O)[OH+]C1CC1C=CC(F)(F)F | O | 177.7 |

### CN(N)c1ccccc1

| ion formed | atom | proton affinity (kcal/mol) |
| --- | --- | --- |
| C[NH+](N)c1ccccc1 | N | 220.6 |
| CN([NH3+])c1ccccc1 | N | 213.6 |

### CC(=O)OC1=CC(Cc2ccccc2)C1

| ion formed | atom | proton affinity (kcal/mol) |
| --- | --- | --- |
| CC(=[OH+])OC1=CC(Cc2ccccc2)C1 | O | 205.8 |

### CS(=O)(=O)C1CCC(F)C1

| ion formed | atom | proton affinity (kcal/mol) |
| --- | --- | --- |
| CS(=O)(=[OH+])C1CCC(F)C1 | O | 200.2 |

### CC(=O)C(O)(OB(O)c1cccnc1)c1ccc(CN)cn1

| ion formed | atom | proton affinity (kcal/mol) |
| --- | --- | --- |
| CC(=O)C(O)(OB(O)c1cccnc1)c1ccc(CN)c[nH+]1 | N | 226.9 |
| CC(=O)C(O)(OB(O)c1cccnc1)c1ccc(C[NH3+])cn1 | N | 213.0 |

### O=CC1=CCCC1B(O)O

| ion formed | atom | proton affinity (kcal/mol) |
| --- | --- | --- |
| OB(O)C1CCC=C1C=[OH+] | O | 209.6 |
| O=CC1=CCCC1B(O)[OH2+] | O | 186.8 |

### NC(Cl)C(=O)NCC(F)(F)F

| ion formed | atom | proton affinity (kcal/mol) |
| --- | --- | --- |
| [NH3+]C(Cl)C(=O)NCC(F)(F)F | N | 206.2 |
| NC(Cl)C(=[OH+])NCC(F)(F)F | O | 204.9 |

### C=CC1CC(=O)N(C=C)C1

| ion formed | atom | proton affinity (kcal/mol) |
| --- | --- | --- |
| C=CC1CC(=[OH+])N(C=C)C1 | O | 213.5 |